# Calculated bonds broken and formed (gas phase, 298.15 K, bond dissociation enthalpies in kJ/mol, ±2 kJ/mol)

C=CCCC(=O)ON=C + N → C=NN + C=CCCC(=O)O: ΔH -59 kJ/mol
  broken: N-O in C=CCCC(=O)ON=C 208, N-H in N 449
  formed: N-N in C=NN 256, O-H in C=CCCC(=O)O 460

C=NOC(=O)CC(=O)O + Br → O=C(O)CC(=O)OBr + C=N: ΔH 31 kJ/mol
  broken: O-N in C=NOC(=O)CC(=O)O 216, Br-H in Br 365
  formed: O-Br in O=C(O)CC(=O)OBr 183, N-H in C=N 367

C=NOC(=O)CC(N)=O + O → NC(=O)CC(=O)O + C=NO: ΔH -10 kJ/mol
  broken: C-O in C=NOC(=O)CC(N)=O 306, O-H in O 496
  formed: C-O in NC(=O)CC(=O)O 461, O-H in C=NO 351